**Conformers of C=COCC#CC, computed (isolated molecules, atoms numbered as in the SMILES, hydrogens last, ±0.4 kJ/mol)**

| conformer | shape | ΔE (kJ/mol) |
| --- | --- | --- |
| 1 | C1-C2-O3-C4 -3°; C2-O3-C4-C5 73° | 0.0 |
| 2 | C1-C2-O3-C4 0°; C2-O3-C4-C5 -180° | 0.8 |
| 3 | C1-C2-O3-C4 173°; C2-O3-C4-C5 65° | 6.6 |
| 4 | C1-C2-O3-C4 171°; C2-O3-C4-C5 177° | 11.2 |